Bond lengths and angles, computed (gas phase, atoms numbered as in the SMILES, hydrogens last):

C#C[C@@]1([C@@H](Nc2[nH]ccc2Br)C(=O)O)CNCCOC1:

{"bond": "C1#C2", "length_angstrom": 1.205}
{"bond": "C2-C3", "length_angstrom": 1.465}
{"bond": "C3-C4", "length_angstrom": 1.556}
{"bond": "C4-N5", "length_angstrom": 1.454}
{"bond": "N5-C6", "length_angstrom": 1.395}
{"bond": "C6:N7", "length_angstrom": 1.369}
{"bond": "N7:C8", "length_angstrom": 1.368}
{"bond": "C8:C9", "length_angstrom": 1.374}
{"bond": "C9:C10", "length_angstrom": 1.418}
{"bond": "C10-Br11", "length_angstrom": 1.872}
{"bond": "C4-C12", "length_angstrom": 1.524}
{"bond": "C12=O13", "length_angstrom": 1.205}
{"bond": "C12-O14", "length_angstrom": 1.340}
{"bond": "C3-C15", "length_angstrom": 1.550}
{"bond": "C15-N16", "length_angstrom": 1.462}
{"bond": "N16-C17", "length_angstrom": 1.460}
{"bond": "C17-C18", "length_angstrom": 1.515}
{"bond": "C18-O19", "length_angstrom": 1.417}
{"bond": "O19-C20", "length_angstrom": 1.412}
{"bond": "C20-C3", "length_angstrom": 1.548}
{"bond": "C10:C6", "length_angstrom": 1.375}
{"bond": "C1-H21", "length_angstrom": 1.062}
{"bond": "C4-H22", "length_angstrom": 1.096}
{"bond": "N5-H23", "length_angstrom": 1.016}
{"bond": "N7-H24", "length_angstrom": 1.005}
{"bond": "C8-H25", "length_angstrom": 1.075}
{"bond": "C9-H26", "length_angstrom": 1.075}
{"bond": "O14-H27", "length_angstrom": 0.966}
{"bond": "C15-H28", "length_angstrom": 1.094}
{"bond": "C15-H29", "length_angstrom": 1.091}
{"bond": "N16-H30", "length_angstrom": 1.010}
{"bond": "C17-H31", "length_angstrom": 1.091}
{"bond": "C17-H32", "length_angstrom": 1.098}
{"bond": "C18-H33", "length_angstrom": 1.090}
{"bond": "C18-H34", "length_angstrom": 1.094}
{"bond": "C20-H35", "length_angstrom": 1.089}
{"bond": "C20-H36", "length_angstrom": 1.090}

{"angle": "C1-C2-C3", "value_degrees": 177.7}
{"angle": "C2-C3-C4", "value_degrees": 109.8}
{"angle": "C2-C3-C15", "value_degrees": 106.2}
{"angle": "C2-C3-C20", "value_degrees": 110.2}
{"angle": "C4-C3-C15", "value_degrees": 109.1}
{"angle": "C4-C3-C20", "value_degrees": 109.8}
{"angle": "C15-C3-C20", "value_degrees": 111.6}
{"angle": "C3-C4-N5", "value_degrees": 109.6}
{"angle": "C3-C4-C12", "value_degrees": 112.0}
{"angle": "N5-C4-C12", "value_degrees": 108.9}
{"angle": "C4-N5-C6", "value_degrees": 114.9}
{"angle": "N5-C6-N7", "value_degrees": 121.0}
{"angle": "N5-C6-C10", "value_degrees": 132.4}
{"angle": "N7-C6-C10", "value_degrees": 106.6}

C#C[C@@]1([C@@H](O)/C=N/O)CCN[C@@H](C(F)(F)F)N1:

{"bond": "C1#C2", "length_angstrom": 1.206}
{"bond": "C2-C3", "length_angstrom": 1.475}
{"bond": "C3-C4", "length_angstrom": 1.545}
{"bond": "C4-O5", "length_angstrom": 1.406}
{"bond": "C4-C6", "length_angstrom": 1.501}
{"bond": "C6=N7", "length_angstrom": 1.270}
{"bond": "N7-O8", "length_angstrom": 1.392}
{"bond": "C3-C9", "length_angstrom": 1.534}
{"bond": "C9-C10", "length_angstrom": 1.536}
{"bond": "C10-N11", "length_angstrom": 1.468}
{"bond": "N11-C12", "length_angstrom": 1.434}
{"bond": "C12-C13", "length_angstrom": 1.520}
{"bond": "C13-F14", "length_angstrom": 1.333}
{"bond": "C13-F15", "length_angstrom": 1.339}
{"bond": "C13-F16", "length_angstrom": 1.333}
{"bond": "C12-N17", "length_angstrom": 1.466}
{"bond": "N17-C3", "length_angstrom": 1.469}
{"bond": "C1-H18", "length_angstrom": 1.062}
{"bond": "C4-H19", "length_angstrom": 1.096}
{"bond": "O5-H20", "length_angstrom": 0.966}
{"bond": "C6-H21", "length_angstrom": 1.085}
{"bond": "O8-H22", "length_angstrom": 0.960}
{"bond": "C9-H23", "length_angstrom": 1.090}
{"bond": "C9-H24", "length_angstrom": 1.089}
{"bond": "C10-H25", "length_angstrom": 1.090}
{"bond": "C10-H26", "length_angstrom": 1.088}
{"bond": "N11-H27", "length_angstrom": 1.012}
{"bond": "C12-H28", "length_angstrom": 1.097}
{"bond": "N17-H29", "length_angstrom": 1.014}

{"angle": "C1-C2-C3", "value_degrees": 177.6}
{"angle": "C2-C3-C4", "value_degrees": 107.7}
{"angle": "C2-C3-C9", "value_degrees": 109.2}
{"angle": "C2-C3-N17", "value_degrees": 110.6}
{"angle": "C4-C3-C9", "value_degrees": 110.3}
{"angle": "C4-C3-N17", "value_degrees": 107.9}
{"angle": "C9-C3-N17", "value_degrees": 111.1}
{"angle": "C3-C4-O5", "value_degrees": 108.9}
{"angle": "C3-C4-C6", "value_degrees": 111.2}
{"angle": "O5-C4-C6", "value_degrees": 111.6}
{"angle": "C4-C6-N7", "value_degrees": 117.3}
{"angle": "C6-N7-O8", "value_degrees": 112.0}
{"angle": "C3-C9-C10", "value_degrees": 109.4}
{"angle": "C9-C10-N11", "value_degrees": 112.7}